Electron affinities of radicals (calculated, gas phase, 298.15 K, machine-learned potential, ±0.02 eV)

{"radical": "O=C(O)[C](O)C(O)CC(F)F", "anion": "O=C(O)[C-](O)C(O)CC(F)F", "electron_affinity_ev": 1.972}
{"radical": "O=C(O)[CH]C(O)C(O)CB(O)O", "anion": "O=C(O)[CH-]C(O)C(O)CB(O)O", "electron_affinity_ev": 2.593}
{"radical": "O=C(O)[CH]C(O)C(O)C[N+](=O)[O-]", "anion": "O=C(O)[CH-]C(O)C(O)C[N+](=O)[O-]", "electron_affinity_ev": 2.766}
{"radical": "[O]B(O)CC(O)C(O)CC(=O)O", "anion": "O=C(O)CC(O)C(O)CB([O-])O", "electron_affinity_ev": 3.395}
{"radical": "[O]C(=O)CC(O)C(O)CB(O)O", "anion": "O=C([O-])CC(O)C(O)CB(O)O", "electron_affinity_ev": 4.238}
{"radical": "[O]C(=O)CC(O)C(O)C[N+](=O)[O-]", "anion": "O=C([O-])CC(O)C(O)C[N+](=O)[O-]", "electron_affinity_ev": 4.385}